Acidities (computed, isolated molecules, 298.15 K, ±2 kJ/mol)

**O=C(NCBr)c1cccc(CO)c1**

ion formed: atom, deprotonation enthalpy (kJ/mol)
O=C(NCBr)c1cccc(C[O-])c1: O, 1497

**O=CCC(O)(O)c1ccc(F)cc1**

O=C[CH-]C(O)(O)c1ccc(F)cc1: C, 1434
O=CCC([O-])(O)c1ccc(F)cc1: O, 1457